# Calculated geometry (gas phase, Å, at the energy minimum)

15
C3H6N2O2S2
H 1.345 -1.054 0.182
H -1.457 -2.713 -0.115
C 0.501 -1.461 -0.371
N -0.851 0.919 -0.097
H -0.477 2.628 1.015
H 0.864 -2.134 -1.145
O -1.465 -0.674 -1.856
C 0.915 1.167 1.583
S -0.583 -2.284 0.803
H -1.553 0.499 0.497
O 0.698 0.568 -1.973
H 0.732 2.243 -0.208
N 1.555 0.605 2.366
S -0.306 -0.126 -1.236
C 0.084 1.818 0.554

Structure: N#CCNS(=O)(=O)CS

16
C4H6N2O3S
H 0.957 -1.195 2.517
C 0.876 -1.288 -1.145
N -0.801 0.970 0.494
C 0.620 0.039 -1.684
H -0.198 1.759 0.691
O -1.044 1.991 -1.710
O -1.920 -0.311 -1.281
O 1.661 0.399 1.507
H -1.050 -1.051 0.966
S -0.949 0.711 -1.100
H 0.533 0.003 -2.769
H -1.260 0.047 2.314
N 1.055 -2.325 -0.668
C 0.772 -0.341 1.849
H 1.410 0.730 -1.398
C -0.662 -0.138 1.419

Structure: N#CCS(=O)(=O)NCC=O

27
C10H12N2O2S
C 0.142 -1.652 1.057
C -0.337 -1.611 -1.413
H 2.016 -0.240 -1.380
S -1.915 1.613 -0.276
C 2.480 -0.194 0.714
C 0.609 2.549 -0.254
H -0.692 2.700 1.393
N 1.412 2.971 -0.971
H -1.304 1.042 -2.328
C 0.532 -1.277 -0.232
H -2.214 -1.072 -0.481
N -1.490 0.593 -1.446
H 0.593 -1.597 3.151
H -0.046 1.066 1.082
C 2.081 -0.566 1.991
C -1.662 -0.854 -1.392
H -0.565 -2.680 -1.425
H -2.285 -1.161 -2.233
C -0.405 1.986 0.622
H -0.771 -2.217 1.198
O -2.321 2.830 -0.893
C 0.909 -1.301 2.161
H 0.197 -1.387 -2.338
H 3.383 0.383 0.572
O -2.733 0.916 0.660
H 2.677 -0.290 2.849
C 1.708 -0.549 -0.390

Structure: N#CCS(=O)(=O)NCCc1ccccc1

20
C4H7F3N2O3S
H 0.748 -0.404 -2.067
F 1.235 1.065 2.699
N -2.755 -0.813 -0.377
O 1.155 2.172 0.014
H -3.125 -1.649 0.039
C 1.657 -0.275 0.801
F -0.482 0.260 1.679
O 2.845 0.787 -1.199
C -0.939 0.518 -1.286
H -1.100 1.316 -0.564
H 1.369 -1.240 0.390
H -1.493 0.773 -2.191
H -3.260 0.044 -0.263
N 0.470 0.451 -1.602
C -1.459 -0.814 -0.758
S 1.597 0.934 -0.532
O -0.754 -1.806 -0.735
C 0.797 0.021 2.005
H 2.696 -0.302 1.123
F 0.800 -1.037 2.824

Structure: NC(=O)CNS(=O)(=O)CC(F)(F)F

21
C4H9N3O4S
H 1.279 -1.294 1.808
C -1.375 0.855 0.561
H -3.108 0.453 -1.282
C -1.305 1.309 -0.884
H 3.016 1.425 -0.394
O -0.292 1.817 -1.335
H -0.580 1.332 1.128
N -2.432 1.123 -1.604
H -2.370 1.290 -2.594
H -2.341 1.064 1.019
C 2.617 -0.352 0.457
N 0.276 -1.182 -0.007
S -1.158 -0.906 0.698
H 1.364 0.949 -0.595
H 0.183 -1.658 -0.889
N 2.284 0.758 -0.229
C 1.510 -1.357 0.746
O 3.734 -0.583 0.882
O -2.151 -1.504 -0.141
H 1.923 -2.347 0.568
O -1.073 -1.195 2.089

Structure: NC(=O)CNS(=O)(=O)CC(N)=O

24
C6H12N2O3S
H 0.835 1.723 -1.762
H 1.208 -0.371 0.747
S -1.124 -0.782 -0.678
C 0.667 -1.120 1.324
O 0.045 -0.910 -1.504
H 1.001 -2.574 -0.788
H -0.100 3.986 0.155
H -0.911 3.494 -1.398
H -1.322 -1.841 1.246
N 1.358 -3.061 0.018
H -2.511 0.994 -0.119
H -1.714 1.198 -1.690
C 0.738 2.146 -0.774
C -0.511 1.810 -0.009
H 1.891 -3.903 -0.098
C -0.308 3.199 -0.552
C -1.556 0.939 -0.641
C 1.407 -2.453 1.224
O 1.991 -2.904 2.191
N -0.716 -1.132 0.861
H 1.660 2.225 -0.219
H -0.415 1.697 1.062
H 0.689 -0.832 2.371
O -2.305 -1.530 -0.966

Structure: NC(=O)CNS(=O)(=O)CC1CC1